Enthalpies of homolysis of CC(C)(C)c1ncco1, calculated (isolated molecules, 298.15 K, from a machine-learned potential, ±0.5 kcal/mol)

bond: radicals formed, enthalpy of homolysis (kcal/mol)
C-H: CC(C)(C)c1nc[c]o1 + [H], 120.9
C-H: CC(C)(C)c1n[c]co1 + [H], 118.8
C-C: C[C](C)C + [c]1ncco1, 110.1
C-H: [CH2]C(C)(C)c1ncco1 + [H], 103.2
C-C: [CH3] + C[C](C)c1ncco1, 74.9